## Reaction enthalpies from bond strengths (computed, isolated molecules, 298.15 K, bond dissociation enthalpies in kcal/mol, ±0.5 kcal/mol)

Cc1nccc(C#N)n1 + hydrogen peroxide, OO → N#Cc1ccnc(CO)n1 + water, O: ΔH -60.8 kcal/mol
  broken: C-H in Cc1nccc(C#N)n1 92.6, O-O in hydrogen peroxide, OO 50.1
  formed: C-O in N#Cc1ccnc(CO)n1 84.9, H-O in water, O 118.6

Cc1nccc(C2CC2)n1 + hydrogen chloride, Cl → Cc1ncc(Cl)c(C2CC2)n1 + hydrogen, [H][H]: ΔH 16.4 kcal/mol
  broken: C-H in Cc1nccc(C2CC2)n1 114.4, Cl-H in hydrogen chloride, Cl 103.0
  formed: C-Cl in Cc1ncc(Cl)c(C2CC2)n1 96.9, H-H in hydrogen, [H][H] 104.1